# Proton affinities of N=C=NCc1ccco1 (computed, gas phase, 298.15 K, ±0.5 kcal/mol)

ion formed: atom, proton affinity (kcal/mol)
[NH2+]=C=NCc1ccco1: N, 210.3
N=C=[NH+]Cc1ccco1: N, 206.2